Bonds broken and formed (computed, gas phase, 298.15 K, bond dissociation enthalpies in kJ/mol, from a machine-learned potential, ±2 kJ/mol):

NCN1CCOC(C(=O)O)C1 + S → NCS + O=C(O)C1CNCCO1: ΔH 18 kJ/mol
  broken: C-N in NCN1CCOC(C(=O)O)C1 326, S-H in S 380
  formed: C-S in NCS 289, N-H in O=C(O)C1CNCCO1 399

CN(C)C1CC(CN)CO1 + [H][H] → CC1COC(N(C)C)C1 + N: ΔH -81 kJ/mol
  broken: C-N in CN(C)C1CC(CN)CO1 356, H-H in [H][H] 435
  formed: C-H in CC1COC(N(C)C)C1 423, N-H in N 449

CN(C)c1ccc2nc(F)[nH]c2c1 + [H][H] → CNC + Fc1nc2ccccc2[nH]1: ΔH -40 kJ/mol
  broken: N-C in CN(C)c1ccc2nc(F)[nH]c2c1 392, H-H in [H][H] 435
  formed: N-H in CNC 393, C-H in Fc1nc2ccccc2[nH]1 474

CSc1cc(-c2ccccc2)[nH]n1 + ClCl → CSc1cc(Cl)[nH]n1 + Clc1ccccc1: ΔH -58 kJ/mol
  broken: C-C in CSc1cc(-c2ccccc2)[nH]n1 525, Cl-Cl in ClCl 242
  formed: C-Cl in CSc1cc(Cl)[nH]n1 420, C-Cl in Clc1ccccc1 405